Computed bonds broken and formed (isolated molecules, 298.15 K, bond dissociation enthalpies in kcal/mol, ±0.6 kcal/mol)

O=[N+]([O-])c1cc2cccc([N+](=O)[O-])c2[nH]1 + methane, C -> nitromethane, C[N+](=O)[O-] + O=[N+]([O-])c1cc2ccccc2[nH]1: ΔH 5.8 kcal/mol
  broken: N-C in O=[N+]([O-])c1cc2cccc([N+](=O)[O-])c2[nH]1 75.8, C-H in methane, C 104.7
  formed: N-C in nitromethane, C[N+](=O)[O-] 60.5, C-H in O=[N+]([O-])c1cc2ccccc2[nH]1 114.2

O=C(C=CC(F)(F)F)CCF + chlorine, ClCl -> FC(F)(F)C=CCl + O=C(Cl)CCF: ΔH -25.0 kcal/mol
  broken: C-C in O=C(C=CC(F)(F)F)CCF 96.4, Cl-Cl in chlorine, ClCl 57.8
  formed: C-Cl in FC(F)(F)C=CCl 95.0, C-Cl in O=C(Cl)CCF 84.2